## Reaction enthalpies from bond strengths, calculated (isolated molecules, 298.15 K, bond dissociation enthalpies in kcal/mol, from a machine-learned potential, ±0.6 kcal/mol)

NCC1CC(Cc2ccccc2)C(=O)O1 + chlorine (ClCl) -> NCC1(Cl)CC(Cc2ccccc2)C(=O)O1 + hydrogen chloride (Cl); broken C-H in NCC1CC(Cc2ccccc2)C(=O)O1 96.2, Cl-Cl in chlorine (ClCl) 57.8; formed C-Cl in NCC1(Cl)CC(Cc2ccccc2)C(=O)O1 84.0, H-Cl in hydrogen chloride (Cl) 103.0; ΔH 154.0 - 187.0 = -33.0 kcal/mol

NC(C(=O)O)C(=O)NCC(=O)O + bromine (BrBr) -> NC(C(=O)O)C(=O)NCBr + O=C(O)Br; broken C-C in NC(C(=O)O)C(=O)NCC(=O)O 84.7, Br-Br in bromine (BrBr) 46.0; formed C-Br in NC(C(=O)O)C(=O)NCBr 63.1, C-Br in O=C(O)Br 68.8; ΔH 130.7 - 131.9 = -1.2 kcal/mol